Calculated electron affinities of radicals (isolated molecules, 298.15 K, ±0.5 kcal/mol)

radical,anion,electron affinity (kcal/mol)
[CH2]C(=O)NC[SiH2]C=C,C=C[SiH2]CNC([CH2-])=O,39.7
C=C[SiH2]C[N]C(C)=O,C=C[SiH2]C[N-]C(C)=O,61.9
C[Si](C)(C)C1C=C1C([NH])=O,C[Si](C)(C)C1C=C1C([NH-])=O,74.6